Calculated geometry (isolated molecules, Å, at the energy minimum)

24
C11H8F4O
C 1.23 -2.64 -1.58
H 0.58 0.67 -2.39
C -1.48 1.55 0.82
C 0.17 2.52 2.24
F 0.62 3.58 2.94
C -1.03 -0.50 -1.50
C 0.44 0.27 1.50
H -2.41 1.62 0.26
H 1.01 -0.64 1.48
H 1.84 1.31 2.79
H -2.31 -0.98 0.10
C -1.02 2.64 1.54
C 0.91 1.36 2.23
C 1.35 -1.23 -2.04
C -1.25 -0.81 -0.04
F 1.64 -2.79 -0.30
H -0.71 -1.71 0.24
C -0.76 0.35 0.79
F 1.99 -3.45 -2.32
O -1.94 -0.28 -2.27
H 2.32 -0.98 -2.44
C 0.38 -0.32 -1.99
F -0.02 -3.11 -1.63
H -1.57 3.57 1.58

Structure: O=C(/C=C\C(F)(F)F)Cc1ccc(F)cc1

23
C4H13NO3SSi
O -0.27 1.27 3.77
H 0.27 -1.31 -3.58
C -0.92 -1.26 -0.49
C 1.32 1.89 1.81
C -0.45 -0.99 -2.83
Si -1.64 0.80 1.15
H 1.34 0.22 -1.25
S 0.13 0.76 2.47
O -1.26 0.16 -0.28
H -0.52 -1.66 0.43
O 0.70 -0.57 2.37
H -0.57 0.10 -2.89
H -1.85 -1.75 -0.77
N 0.03 -1.42 -1.52
H 1.63 -1.19 -0.20
H 0.92 2.90 1.83
H 1.58 1.58 0.80
H 2.06 -1.25 -1.92
H -2.01 2.21 0.95
H 2.19 1.81 2.46
H -1.40 -1.46 -3.04
H -2.61 0.03 1.94
C 1.33 -0.88 -1.20

Structure: CN(C)CO[SiH2]S(C)(=O)=O

21
C6H12N2O
C 0.34 -0.72 -1.53
H -0.06 1.04 1.75
O -2.13 0.09 0.77
H 0.71 -1.67 -1.90
H 1.23 2.24 -1.48
H -1.46 -2.08 1.88
C 1.48 1.66 0.55
N 0.88 0.75 1.53
H 1.41 0.76 2.39
C -1.51 -0.78 0.20
C -1.04 -2.03 0.88
H -1.31 -2.91 0.31
H -1.57 0.30 -1.63
H 1.40 2.72 0.83
H -1.63 -1.45 -1.81
H -0.24 1.62 -0.72
H 2.54 1.42 0.47
H 0.05 -1.99 0.95
C -1.15 -0.63 -1.28
C 0.84 1.47 -0.81
N 1.22 0.18 -1.36

Structure: CC(=O)C/C=N\CCN